## Reaction enthalpies from bond strengths (calculated, gas phase, 298.15 K, bond dissociation enthalpies in kJ/mol, machine-learned potential, ±2 kJ/mol)

CC=NCC(C)(C)C + S -> CC(C)(C)CS + CC=N: ΔH 11.1 kJ/mol
  broken: C-N in CC=NCC(C)(C)C 319.6, S-H in S 380.5
  formed: C-S in CC(C)(C)CS 316.1, N-H in CC=N 372.9

NCCC(=O)CC1CC1 + Br -> NCCC(=O)CBr + C1CC1: ΔH 35.4 kJ/mol
  broken: C-C in NCCC(=O)CC1CC1 387.2, Br-H in Br 364.7
  formed: C-Br in NCCC(=O)CBr 261.8, C-H in C1CC1 454.7